**Bond strengths, computed (isolated molecules, 298.15 K, some bonds left out, from a machine-learned potential, ±0.02 eV)**

C=CC(SC=Cc1ccncc1)C(=O)O

bond: radicals formed; bond dissociation enthalpy (eV)
- C-S: C=C[CH]C(=O)O + [S]C=Cc1ccncc1; 1.965
- C-C: C=C[CH]SC=Cc1ccncc1 + O=[C]O; 3.122
- C-H: C=C[C](SC=Cc1ccncc1)C(=O)O + [H]; 3.410
- C-C: [CH]=C + O=C(O)[CH]SC=Cc1ccncc1; 3.690
- C-S: C=CC([S])C(=O)O + [CH]=Cc1ccncc1; 3.815
- C-H: C=CC(S[C]=Cc1ccncc1)C(=O)O + [H]; 4.489
- C-H: C=CC(SC=[C]c1ccncc1)C(=O)O + [H]; 4.562
- O-H: C=CC(SC=Cc1ccncc1)C([O])=O + [H]; 4.651
- C-H: C=CC(SC=Cc1c[c]ncc1)C(=O)O + [H]; 4.659
- C-O: C=CC([C]=O)SC=Cc1ccncc1 + [OH]; 4.726
- C-H: C=[C]C(SC=Cc1ccncc1)C(=O)O + [H]; 4.740
- C-H: C=CC(SC=Cc1[c]cncc1)C(=O)O + [H]; 4.822
- C-H: [CH]=CC(SC=Cc1ccncc1)C(=O)O + [H]; 4.838
- C-C: [CH]=CSC(C=C)C(=O)O + [c]1ccncc1; 5.068

CCOc1nscc1OC(=O)c1cnc([N+](=O)[O-])nc1

- C-O: [CH2]C + [O]c1nscc1OC(=O)c1cnc([N+](=O)[O-])nc1; 3.061
- C-O: CCOc1nscc1[O] + O=[C]c1cnc([N+](=O)[O-])nc1; 3.215
- C-C: [CH3] + [CH2]Oc1nscc1OC(=O)c1cnc([N+](=O)[O-])nc1; 3.941
- C-H: C[CH]Oc1nscc1OC(=O)c1cnc([N+](=O)[O-])nc1 + [H]; 4.250
- C-O: CCOc1[c]csn1 + [O]C(=O)c1cnc([N+](=O)[O-])nc1; 4.546
- C-O: CC[O] + O=C(Oc1[c]nsc1)c1cnc([N+](=O)[O-])nc1; 4.629
- C-C: CCOc1nscc1O[C]=O + O=[N+]([O-])c1nc[c]cn1; 4.732
- C-H: CCOc1nscc1OC(=O)c1[c]nc([N+](=O)[O-])nc1 + [H]; 4.786
- C-H: CCOc1ns[c]c1OC(=O)c1cnc([N+](=O)[O-])nc1 + [H]; 5.091

OCC=NCCO

- C-C: [CH2]N=CCO + [CH2]O; 3.356
- C-H: O[CH]C=NCCO + [H]; 3.426
- C-N: [N]=CCO + [CH2]CO; 3.479
- C-O: [OH] + [CH2]C=NCCO; 3.664
- C-C: [CH2]O + [CH]=NCCO; 3.872
- C-H: OC[CH]N=CCO + [H]; 3.874
- C-H: O[CH]CN=CCO + [H]; 4.146
- C-O: [CH2]CN=CCO + [OH]; 4.161
- C-H: OC[C]=NCCO + [H]; 4.314
- O-H: [O]CCN=CCO + [H]; 4.607
- O-H: [O]CC=NCCO + [H]; 4.702

Nc1ccc2cccc(C=O)c2c1

- C-H: Nc1ccc2cccc([C]=O)c2c1 + [H]; 3.911
- N-H: [NH]c1ccc2cccc(C=O)c2c1 + [H]; 3.939
- C-C: Nc1ccc2ccc[c]c2c1 + [CH]=O; 4.318
- C-N: [NH2] + O=Cc1cccc2cc[c]cc12; 4.576
- C-H: Nc1ccc2[c]ccc(C=O)c2c1 + [H]; 4.890
- C-H: Nc1ccc2cc[c]c(C=O)c2c1 + [H]; 4.901
- C-H: Nc1c[c]c2cccc(C=O)c2c1 + [H]; 4.902
- C-H: Nc1[c]cc2cccc(C=O)c2c1 + [H]; 4.905
- C-H: Nc1[c]c2c(C=O)cccc2cc1 + [H]; 4.914
- C-H: Nc1ccc2c[c]cc(C=O)c2c1 + [H]; 4.923

C=CC=C(C=O)CN

- C-N: [CH2]C(C=O)=CC=C + [NH2]; 3.001
- C-H: C=CC=C([CH]N)C=O + [H]; 3.092
- C-H: C=CC=C([C]=O)CN + [H]; 3.936
- C-H: C=[C]C=C(C=O)CN + [H]; 4.193
- C-C: C=CC=[C]CN + [CH]=O; 4.195
- C-C: C=CC=[C]C=O + [CH2]N; 4.207
- N-H: C=CC=C(C=O)C[NH] + [H]; 4.365
- C-H: C=C[C]=C(C=O)CN + [H]; 4.418
- C-H: [CH]=CC=C(C=O)CN + [H]; 4.857
- C-C: [CH]=C + [CH]=C(C=O)CN; 5.063

CCc1ccc2cc(C(C)C)oc2c1

- C-C: C[CH]c1cc2ccc(CC)cc2o1 + [CH3]; 3.201
- C-C: [CH3] + [CH2]c1ccc2cc(C(C)C)oc2c1; 3.333
- C-H: CCc1ccc2cc([C](C)C)oc2c1 + [H]; 3.568
- C-H: C[CH]c1ccc2cc(C(C)C)oc2c1 + [H]; 3.760
- C-H: [CH2]Cc1ccc2cc(C(C)C)oc2c1 + [H]; 4.411
- C-C: [CH2]C + CC(C)c1cc2cc[c]cc2o1; 4.435
- C-H: [CH2]C(C)c1cc2ccc(CC)cc2o1 + [H]; 4.459
- C-C: CCc1ccc2c[c]oc2c1 + C[CH]C; 4.819
- C-H: CCc1[c]cc2cc(C(C)C)oc2c1 + [H]; 4.900
- C-H: CCc1c[c]c2cc(C(C)C)oc2c1 + [H]; 4.905
- C-H: CCc1[c]c2oc(C(C)C)cc2cc1 + [H]; 4.976
- C-H: CCc1ccc2[c]c(C(C)C)oc2c1 + [H]; 5.195

O=CC1CCC(C(F)(F)F)CC1

- C-C: [CH]=O + FC(F)(F)C1CC[CH]CC1; 3.581
- C-H: O=C[C]1CCC(C(F)(F)F)CC1 + [H]; 3.788
- C-H: O=[C]C1CCC(C(F)(F)F)CC1 + [H]; 3.877
- C-H: O=CC1[CH]CC(C(F)(F)F)CC1 + [H]; 4.325
- C-H: O=CC1CC[C](C(F)(F)F)CC1 + [H]; 4.332
- C-H: O=CC1C[CH]C(C(F)(F)F)CC1 + [H]; 4.347
- C-C: O=CC1CC[CH]CC1 + F[C](F)F; 4.369
- C-F: O=CC1CCC([C](F)F)CC1 + [F]; 5.542